Geometry, computed (gas phase, Å, at the energy minimum)

18
C5H5F5O3
C -0.190 -0.545 -0.347
H -1.656 -1.306 1.432
F -0.963 1.149 2.118
F -2.806 0.397 2.961
F 3.872 0.071 -1.246
O 0.396 -1.201 0.469
H 1.851 -1.470 -1.454
H 2.454 0.450 0.106
C 1.667 -0.437 -1.735
C -2.150 -0.490 0.913
C -2.189 0.719 1.822
C 2.604 0.467 -0.971
H 1.825 -0.290 -2.799
F 2.467 1.742 -1.405
F -2.850 1.734 1.268
O -1.470 -0.155 -0.285
H -3.168 -0.755 0.645
O 0.306 -0.081 -1.491
SMILES: O=C(OCC(F)F)OCC(F)(F)F

27
C12H9F3N2O
C 1.565 -0.237 0.136
H 0.362 0.795 -1.896
H 3.305 0.754 0.913
C 2.247 0.575 1.034
F 3.308 2.668 2.516
F 2.851 1.235 4.053
C -0.479 0.118 1.355
F 1.514 2.881 3.692
H 0.133 -2.042 -1.168
C -2.146 0.456 -1.356
H 2.101 -0.700 -0.681
C -0.541 -1.312 -0.719
H -1.360 -1.852 -0.244
H -0.332 1.384 3.080
H -0.914 -1.957 -3.390
C -2.761 -2.244 -2.447
N -3.566 -2.946 -2.008
C -1.720 -1.360 -2.965
H -2.130 -0.731 -3.753
C 0.196 -0.472 0.285
C 2.307 1.992 3.089
O -0.104 0.254 -2.543
C -1.110 -0.470 -1.875
C 1.559 1.156 2.092
H -1.540 -0.051 1.479
C 0.197 0.928 2.257
N -2.944 1.180 -0.937
SMILES: N#CC[C@@](O)(C#N)Cc1ccc(C(F)(F)F)cc1

25
C9H10N2O3S
C 0.861 1.792 1.786
H -2.340 2.137 2.843
N -2.363 0.684 0.459
C -0.017 0.963 0.899
O 2.041 -2.475 -0.656
H 0.966 -3.990 -2.746
H 2.550 -3.363 -3.292
C -1.971 -0.231 -0.440
H -1.682 3.288 1.687
O -1.028 -2.168 -2.336
H 1.043 -2.721 -4.010
C -1.373 1.266 1.119
C -0.127 2.288 2.862
C -0.629 -0.526 -0.655
H -0.157 1.564 3.676
H 1.271 2.624 1.209
H 0.157 3.249 3.281
C 1.504 -3.123 -3.115
C -1.506 2.324 2.172
O 2.164 -0.708 -2.417
H -2.737 -0.744 -1.003
S 1.554 -1.879 -1.863
N 0.374 0.071 0.011
H 1.698 1.225 2.185
C -0.252 -1.548 -1.657
SMILES: CS(=O)(=O)C(=O)c1cnc2c(n1)CCC2

31
C12H16O3
H 2.262 2.382 -1.751
C -0.809 3.636 0.340
C 0.231 2.403 -1.143
H -0.840 4.216 1.243
H 1.199 1.304 -2.654
H -0.363 -2.805 -0.584
H 3.938 0.548 -1.279
O 0.397 3.089 0.025
H 2.949 -0.526 -2.279
H 3.364 -0.985 -0.616
C -2.351 -3.169 1.719
H -0.158 -3.364 1.914
C -0.575 -2.071 0.198
H -2.525 -4.085 2.262
C 1.856 0.537 -0.764
C -1.054 2.510 -1.565
C 3.105 -0.154 -1.267
H -2.766 3.620 -0.598
C -1.786 -1.995 2.475
H 2.001 0.887 0.257
H -3.066 -2.963 0.936
O 1.414 -1.181 1.238
C 0.637 -1.183 0.318
H -1.464 2.064 -2.453
C -1.734 3.318 -0.596
H -1.405 -1.465 -0.169
H -2.122 -1.008 2.192
C -0.931 -2.738 1.494
H -1.577 -2.119 3.526
O 0.750 -0.389 -0.762
C 1.424 1.688 -1.659
SMILES: C[C@@H](Cc1ccco1)OC(=O)CC1CC1

32
C13H18O
C 0.407 2.237 -0.052
H -0.113 0.905 -1.634
C 1.139 2.411 1.120
O -1.107 3.127 -1.626
H -2.620 -3.064 1.149
H 2.305 -1.684 -1.071
C -0.970 -2.178 0.053
H 0.537 5.092 0.089
C -0.447 3.322 -0.625
C 0.515 -2.456 -0.172
C -1.568 -3.260 0.944
H 2.493 1.502 2.515
H -1.134 5.324 -0.478
C 1.235 -0.038 -0.245
H -1.395 -1.267 -1.885
H -1.061 -1.218 0.571
H 1.110 3.351 1.653
H -1.498 -4.235 0.459
C -0.465 4.663 0.064
H -1.043 -3.322 1.897
H -2.802 -1.934 -1.071
H 0.849 -1.261 -1.947
C -1.740 -2.088 -1.259
C 1.920 1.368 1.609
H 0.619 -3.407 -0.704
H 0.997 -2.590 0.801
H -1.631 -3.015 -1.827
C 0.463 1.013 -0.724
H 2.578 -0.649 1.316
H -0.806 4.562 1.094
C 1.268 -1.369 -0.946
C 1.965 0.157 0.932
SMILES: CC(=O)c1cccc(CCC(C)C)c1